Calculated torsional energies (isolated molecules, the rest relaxed at each angle, atoms numbered as in the SMILES, hydrogens last, ±0.1 kcal/mol):

NC(=O)[C@@H]1CNC1=O:

N1-C2-C4-C5 angle (degrees),energy (kcal/mol)
0,7.1
60,4.2
120,0.6
180,1.3
240,4.6
300,7.9

O=C/C=C/S:

O1-C2-C3-C4 angle (degrees),energy (kcal/mol)
0,1.3
60,6.1
120,6.2
180,0.0
240,6.2
300,6.1

c1coc(-c2ccco2)c1:

O3-C4-C5-C6 angle (degrees),energy (kcal/mol)
0,0.0
60,3.2
120,2.8
180,1.7
240,2.8
300,3.2

COc1ccc(C2=CCCS2(=O)=O)cc1:

C1-O2-C3-C4 angle (degrees),energy (kcal/mol)
0,0.0
60,3.0
120,3.3
180,0.4
240,3.3
300,3.0

C1=C[C@@H](Oc2ccccc2)CC1:

C3-O4-C5-C6 angle (degrees),energy (kcal/mol)
0,0.0
60,2.1
120,2.6
180,0.0
240,2.1
300,2.5